**Calculated conformers (isolated molecules, atoms numbered as in the SMILES, hydrogens last, ±0.1 kcal/mol)**

C=C(C)/C=C\CC(C)(C)C:

conformer  shape                                                  energy above the lowest (kcal/mol)
1          C1-C2-C4-C5 -177°; C4-C5-C6-C7 112°; C5-C6-C7-C8 175°  0.00
2          C1-C2-C4-C5 59°; C4-C5-C6-C7 108°; C5-C6-C7-C8 58°     0.18
3          C1-C2-C4-C5 -54°; C4-C5-C6-C7 123°; C5-C6-C7-C8 -64°   0.37

C=C(C)/C=C\CC(C)=O:

conformer  shape                                                  energy above the lowest (kcal/mol)
1          C1-C2-C4-C5 -43°; C4-C5-C6-C7 102°; C5-C6-C7-C8 71°    0.00
2          C1-C2-C4-C5 -177°; C4-C5-C6-C7 91°; C5-C6-C7-C8 53°    0.25
3          C1-C2-C4-C5 178°; C4-C5-C6-C7 -111°; C5-C6-C7-C8 81°   0.36
4          C1-C2-C4-C5 179°; C4-C5-C6-C7 164°; C5-C6-C7-C8 -173°  0.50